# Calculated isomers (gas phase, 298.15 K)

## C11H15NO2 (±0.01 eV)

| isomer | ΔH relative to the lowest isomer listed (eV) |
| --- | --- |
| C/N=C(\CCO)COc1ccccc1 | 0.077 |
| C/N=C(/CCO)COc1ccccc1 | 0.000 |

## C7H8N2O2 (±0.02 eV)

| isomer | ΔH relative to the lowest isomer listed (eV) |
| --- | --- |
| CC(=O)c1cc([C@@H]2CO2)n[nH]1 | 2.428 |
| C=Cc1cc(OC(C)=O)n[nH]1 | 1.663 |
| O=C(O)c1cc(C2CC2)[nH]n1 | 1.542 |
| O=C(O)c1cc(C2CC2)n[nH]1 | 1.462 |
| C=CCc1cc(C(=O)O)n[nH]1 | 1.267 |
| C=C(C)c1cc(C(=O)O)n[nH]1 | 1.088 |
| CC(=O)c1cc(C(C)=O)[nH]n1 | 1.077 |
| CC(=O)c1ccc(C(N)=O)[nH]1 | 0.000 |

## C14H12N4O4 (±0.014 eV)

| isomer | ΔH relative to the lowest isomer listed (eV) |
| --- | --- |
| O=C(O)c1cccc(N(/C=N\O)C(=O)Nc2ccccc2)n1 | 0.031 |
| O=C(O)c1cccc(N(/C=N/O)C(=O)Nc2ccccc2)n1 | 0.000 |